Computed conformers (isolated molecules, atoms numbered as in the SMILES, hydrogens last, from a machine-learned potential, ±0.1 kcal/mol)

CC(=O)CCS(=O)(=O)O:

conformer: shape | ΔE (kcal/mol)
1: C1-C2-C4-C5 176°; C2-C4-C5-S6 65°; C4-C5-S6-O7 155°; C5-S6-O9-H17 53°; hydrogen bond O9-H···O3 1.76 Å | 0.00
2: C1-C2-C4-C5 176°; C2-C4-C5-S6 85°; C4-C5-S6-O7 -163°; C5-S6-O9-H17 -54°; hydrogen bond O9-H···O3 2.14 Å | 2.65
3: C1-C2-C4-C5 87°; C2-C4-C5-S6 43°; C4-C5-S6-O7 -72°; C5-S6-O9-H17 -74°; hydrogen bond O9-H···O3 1.85 Å | 2.67
4: C1-C2-C4-C5 178°; C2-C4-C5-S6 -180°; C4-C5-S6-O7 64°; C5-S6-O9-H17 104° | 3.40
5: C1-C2-C4-C5 177°; C2-C4-C5-S6 -179°; C4-C5-S6-O7 -176°; C5-S6-O9-H17 -105° | 3.52

17
CC(=O)CCS(=O)(=O)O conformer 1, 0.00 kcal/mol
C 1.2226 -1.0157 -2.0184
C 0.3949 -0.1729 -1.0940
O -0.6101 0.3904 -1.4866
C 0.8747 -0.0836 0.3345
C 0.0843 0.8355 1.2489
S -1.5947 0.2929 1.5280
O -2.0483 0.8221 2.7637
O -1.6263 -1.1126 1.2810
O -2.3924 1.0494 0.4130
H 2.2628 -0.6929 -1.9991
H 0.8288 -0.9578 -3.0274
H 1.1973 -2.0495 -1.6724
H 1.9185 0.2386 0.3124
H 0.8750 -1.0989 0.7360
H 0.0343 1.8584 0.8812
H 0.5319 0.8486 2.2410
H -1.9532 0.8479 -0.4418

17
CC(=O)CCS(=O)(=O)O conformer 2, 2.65 kcal/mol
C 2.4732 -0.7529 0.0050
C 0.9852 -0.7315 -0.1931
O 0.3110 -1.7376 -0.1068
C 0.3696 0.6166 -0.5134
C -1.1213 0.5432 -0.7855
S -2.1129 0.6177 0.6840
O -3.4111 0.1431 0.3519
O -1.9269 1.8805 1.3071
O -1.3925 -0.4111 1.6431
H 2.8038 -1.7628 0.2226
H 2.7415 -0.0883 0.8265
H 2.9747 -0.3802 -0.8882
H 0.8886 1.0165 -1.3869
H 0.5883 1.3051 0.3062
H -1.3891 -0.3781 -1.2987
H -1.4691 1.3905 -1.3736
H -1.3129 -1.2707 1.1998

17
CC(=O)CCS(=O)(=O)O conformer 3, 2.67 kcal/mol
C -1.1204 0.3679 1.9203
C 0.1800 0.2625 1.1888
O 1.0178 1.1445 1.2251
C 0.4422 -0.9935 0.3726
C -0.0918 -0.9348 -1.0643
S 0.2223 0.6200 -1.8695
O -0.6565 1.5716 -1.2713
O 0.2465 0.4194 -3.2718
O 1.6982 0.9350 -1.4347
H -1.1851 1.3213 2.4329
H -1.2160 -0.4534 2.6310
H -1.9366 0.2802 1.2018
H -0.0122 -1.8524 0.8661
H 1.5199 -1.1393 0.3444
H -1.1737 -1.0489 -1.1103
H 0.3709 -1.7102 -1.6698
H 1.6946 1.2099 -0.4912

17
CC(=O)CCS(=O)(=O)O conformer 4, 3.40 kcal/mol
C -1.0566 -2.6847 0.6042
C -0.8171 -1.4895 -0.2773
O -1.2289 -1.4261 -1.4139
C -0.0207 -0.3563 0.3369
C 0.1932 0.7695 -0.6579
S 1.1233 2.0616 0.1012
O 2.4132 1.5645 0.4200
O 0.3159 2.7100 1.0832
O 1.3061 3.0747 -1.1086
H -0.1026 -3.1263 0.8923
H -1.6576 -3.4178 0.0764
H -1.5599 -2.3788 1.5212
H 0.9359 -0.7477 0.6885
H -0.5505 0.0021 1.2224
H -0.7499 1.1955 -0.9921
H 0.7564 0.4370 -1.5268
H 0.6997 3.8122 -0.9698

C=C[C@@H](OC/C=C/[N+](=O)[O-])c1ccc(OC)cc1:

1: C1-C2-C3-O4 0°; C2-C3-O4-C5 -171°; C3-O4-C5-C6 -174°; O4-C5-C6-C7 2°; C6-C7-N8-O9 -1° | 0.00
2: C1-C2-C3-O4 122°; C2-C3-O4-C5 -173°; C3-O4-C5-C6 179°; O4-C5-C6-C7 0°; C6-C7-N8-O9 179° | 0.29
3: C1-C2-C3-O4 123°; C2-C3-O4-C5 -172°; C3-O4-C5-C6 -178°; O4-C5-C6-C7 0°; C6-C7-N8-O9 0° | 0.30
4: C1-C2-C3-O4 119°; C2-C3-O4-C5 -72°; C3-O4-C5-C6 176°; O4-C5-C6-C7 -3°; C6-C7-N8-O9 -179° | 0.65
5: C1-C2-C3-O4 7°; C2-C3-O4-C5 79°; C3-O4-C5-C6 -166°; O4-C5-C6-C7 2°; C6-C7-N8-O9 -1° | 1.51